# Conformers of C=CC/C(=N\c1ncnnc1O)c1nsc2c(Cl)nncc12 (computed, isolated molecules, atoms numbered as in the SMILES, hydrogens last, ±0.1 kcal/mol)

| conformer | shape | ΔE (kcal/mol) |
| --- | --- | --- |
| 1 | C1-C2-C3-C4 116°; C2-C3-C4-N5 -69°; C4-N5-C6-N7 -71°; N10-C11-O12-H29 -1°; C3-C4-C13-N14 3° | 0.00 |
| 2 | C1-C2-C3-C4 -6°; C2-C3-C4-N5 82°; C4-N5-C6-N7 64°; N10-C11-O12-H29 1°; C3-C4-C13-N14 -12° | 0.07 |
| 3 | C1-C2-C3-C4 -112°; C2-C3-C4-N5 -97°; C4-N5-C6-N7 63°; N10-C11-O12-H29 1°; C3-C4-C13-N14 9° | 0.12 |
| 4 | C1-C2-C3-C4 -112°; C2-C3-C4-N5 102°; C4-N5-C6-N7 -107°; N10-C11-O12-H29 -1°; C3-C4-C13-N14 -6° | 1.01 |